# Computed conformers (gas phase, atoms numbered as in the SMILES, hydrogens last, ±0.4 kJ/mol)

## C1CC[C@H](CN[C@]23CCCC[C@@H]2CSCO3)SC1

| conformer | shape | energy above the lowest (kJ/mol) |
| --- | --- | --- |
| 1 | C3-C4-C5-N6 62°; C4-C5-N6-C7 -165°; C5-N6-C7-C8 -45°; C5 on C4 axial; N6 on C7 axial; O16 on C7 equatorial; C13 on C12 equatorial; N6 on C7 axial; C8 on C7 equatorial; C11 on C12 equatorial | 0.0 |
| 2 | C3-C4-C5-N6 -67°; C4-C5-N6-C7 -163°; C5-N6-C7-C8 -50°; C5 on C4 axial; N6 on C7 axial; O16 on C7 equatorial; C13 on C12 equatorial; N6 on C7 axial; C8 on C7 equatorial; C11 on C12 equatorial | 6.5 |
| 3 | C3-C4-C5-N6 -176°; C4-C5-N6-C7 179°; C5-N6-C7-C8 -63° | 16.2 |
| 4 | C3-C4-C5-N6 179°; C4-C5-N6-C7 -155°; C5-N6-C7-C8 -63° | 19.9 |
| 5 | C3-C4-C5-N6 58°; C4-C5-N6-C7 -155°; C5-N6-C7-C8 -56° | 24.2 |

## C1CC[C@H](CN[C@@]23CCCC[C@H]2CSCO3)SC1

| conformer | shape | energy above the lowest (kJ/mol) |
| --- | --- | --- |
| 1 | C3-C4-C5-N6 174°; C4-C5-N6-C7 169°; C5-N6-C7-C8 65°; C5 on C4 equatorial; N6 on C7 axial; O16 on C7 equatorial; C13 on C12 equatorial; N6 on C7 axial; C8 on C7 equatorial; C11 on C12 equatorial | 0.0 |
| 2 | C3-C4-C5-N6 -73°; C4-C5-N6-C7 175°; C5-N6-C7-C8 50°; C5 on C4 axial; N6 on C7 axial; O16 on C7 equatorial; C13 on C12 equatorial; N6 on C7 axial; C8 on C7 equatorial; C11 on C12 equatorial | 12.8 |
| 3 | C3-C4-C5-N6 175°; C4-C5-N6-C7 172°; C5-N6-C7-C8 65° | 17.0 |
| 4 | C3-C4-C5-N6 -72°; C4-C5-N6-C7 89°; C5-N6-C7-C8 41°; C5 on C4 equatorial; N6 on C7 axial; O16 on C7 equatorial; C13 on C12 equatorial; N6 on C7 axial; C8 on C7 equatorial; C11 on C12 equatorial | 19.9 |

## C1CC[C@H](CN[C@@]23CCCC[C@@H]2CSCO3)SC1

| conformer | shape | energy above the lowest (kJ/mol) |
| --- | --- | --- |
| 1 | C3-C4-C5-N6 -82°; C4-C5-N6-C7 87°; C5-N6-C7-C8 32° | 0.0 |
| 2 | C3-C4-C5-N6 53°; C4-C5-N6-C7 168°; C5-N6-C7-C8 -70° | 5.8 |
| 3 | C3-C4-C5-N6 175°; C4-C5-N6-C7 176°; C5-N6-C7-C8 63° | 11.6 |
| 4 | C3-C4-C5-N6 55°; C4-C5-N6-C7 -175°; C5-N6-C7-C8 -70° | 12.2 |
| 5 | C3-C4-C5-N6 -61°; C4-C5-N6-C7 -176°; C5-N6-C7-C8 50° | 19.9 |